Calculated deprotonation enthalpies (isolated molecules, 298.15 K, machine-learned potential, ±2 kJ/mol)

C=CC(OC=CN)N(C)C

ion formed: atom; deprotonation enthalpy (kJ/mol)
C=CC(OC=C[NH-])N(C)C: N; 1556

C#CCC(O)=CC(=C)C

C#CCC([O-])=CC(=C)C: O; 1437
[C-]#CCC(O)=CC(=C)C: C; 1524